Bond dissociation enthalpy by substituent (calculated, gas phase, 298.15 K, ±2 kJ/mol)

substituent: molecule; product; bond dissociation enthalpy (kJ/mol)
- dimethylamino: CCOC(=O)c1cccc(N(C)C)c1; CCOC(=O)c1cc[c]c(N(C)C)c1 + [H]; 465.6
- carbamoyl: CCOC(=O)c1cccc(C(N)=O)c1; CCOC(=O)c1cc[c]c(C(N)=O)c1 + [H]; 466.8
- acetyl: CCOC(=O)c1cccc(C(C)=O)c1; CCOC(=O)c1cc[c]c(C(C)=O)c1 + [H]; 470.4
- methylthio: CCOC(=O)c1cccc(SC)c1; CCOC(=O)c1cc[c]c(SC)c1 + [H]; 472.3
- amino: CCOC(=O)c1cccc(N)c1; CCOC(=O)c1cc[c]c(N)c1 + [H]; 473.8
- acetamido: CCOC(=O)c1cccc(NC(C)=O)c1; CCOC(=O)c1cc[c]c(NC(C)=O)c1 + [H]; 476.0
- carboxy: CCOC(=O)c1cccc(C(=O)O)c1; CCOC(=O)c1cc[c]c(C(=O)O)c1 + [H]; 477.2
- fluoro: CCOC(=O)c1cccc(F)c1; CCOC(=O)c1cc[c]c(F)c1 + [H]; 482.5